Calculated isomers (gas phase, 298.15 K)

C11H14BNO2 (±0.7 kcal/mol):

isomer,enthalpy above the lowest of these (kcal/mol)
OB(O)[C@@H]1CCC=C[C@H]1c1ccncc1,0.0
Nc1ccc(/C=C/[C@@H]2C[C@H]2B(O)O)cc1,12.1
Nc1ccc(/C=C(/B(O)O)C2CC2)cc1,14.4
O=[N+]([O-])c1ccc(CBC2CCC2)cc1,150.6

C17H18N4O2S (±0.3 kcal/mol):

isomer,enthalpy above the lowest of these (kcal/mol)
CS[C@@H]1C[C@@H](C#Cc2nn(C)c3cc(/C=N/O)ccc23)[C@H]1/C=N\O,0.0
CS[C@@H]1C[C@@H](C#Cc2nn(C)c3cc(/C=N/O)ccc23)[C@@H]1/C=N\O,0.5
CS[C@@H]1C[C@@H](C#Cc2nn(C)c3cc(/C=N\O)ccc23)[C@H]1/C=N/O,0.9
CS[C@@H]1C[C@@H](C#Cc2nn(C)c3cc(/C=N\O)ccc23)[C@@H]1/C=N\O,2.4

C14H18N2O6S (±0.3 kcal/mol):

isomer,enthalpy above the lowest of these (kcal/mol)
COC(=O)[C@@H]1CCCO[C@H]2[C@H]1OC[C@@H]2S(=O)(=O)c1cccnn1,0.0
COC(=O)[C@@H]1CCCO[C@@H]2[C@H]1OC[C@H]2S(=O)(=O)c1cccnn1,0.4
COC(=O)[C@@H]1CCCO[C@H]2[C@@H]1OC[C@@H]2S(=O)(=O)c1cccnn1,1.9
COC(=O)[C@@H]1CCCO[C@@H]2[C@@H]1OC[C@@H]2S(=O)(=O)c1cccnn1,3.3

C16H23N3O3S (±0.3 kcal/mol):

isomer,enthalpy above the lowest of these (kcal/mol)
CC(=O)N[C@@H]1C[C@@H]2CCCCC[C@@H](C(=O)Oc3cnns3)[C@H]2C1,0.0
CC(=O)N[C@@H]1C[C@@H]2CCCCC[C@@H](C(=O)Oc3cnns3)[C@@H]2C1,0.8
CC(=O)N[C@@H]1C[C@H]2CCCCC[C@@H](C(=O)Oc3cnns3)[C@H]2C1,2.1
CC(=O)N[C@@H]1C[C@@H]2CCCCC[C@H](C(=O)Oc3cnns3)[C@@H]2C1,2.3

C7H11NO (±0.19 kcal/mol):

isomer,enthalpy above the lowest of these (kcal/mol)
C=C/C=C/N[C@@H](O)C=C,0.0
C=C/C=C\N[C@@H](O)C=C,1.0

C12H15NO2 (±0.2 kcal/mol):

isomer,enthalpy above the lowest of these (kcal/mol)
CC(=O)Oc1cccc(/C=C/N(C)C)c1,0.0
CC(=O)Oc1cccc(/C=C\N(C)C)c1,3.3